## Geometry, computed (gas phase, Å, at the energy minimum)

26
C12H12O2
C -1.350 -1.410 1.466
H -0.606 2.962 2.475
H -0.146 -3.440 -2.385
H 2.602 0.135 2.218
C 1.798 0.686 1.752
C -0.081 -1.387 -1.946
H -0.913 -2.374 1.716
C 1.024 1.563 2.507
O -0.222 -1.631 -0.582
H 1.224 1.693 3.561
C -0.034 -2.438 -2.767
C -0.248 2.119 0.537
C -0.001 2.278 1.896
C 0.049 -0.007 -2.397
H -0.713 -0.633 1.888
C -1.398 -1.229 -0.018
H 0.123 -2.291 -3.824
H 2.143 -0.163 -0.190
H 0.226 2.044 -2.215
O -2.314 -0.790 -0.653
C 0.512 1.227 -0.226
C 0.253 1.105 -1.674
H -2.352 -1.322 1.871
C 1.541 0.518 0.396
H -0.074 0.109 -3.466
H -1.045 2.675 0.063
SMILES: C=C(/C=C\c1ccccc1)OC(C)=O

26
C12H10N2O2
C 0.273 0.331 3.300
C -1.608 -0.710 4.384
H -2.234 -0.250 1.086
N 0.244 0.808 0.948
H -0.318 -0.818 -0.217
C 0.177 0.156 -0.150
H 1.309 1.190 -6.292
C 1.355 0.591 -3.737
C -0.400 0.272 2.077
C 1.764 0.247 -6.005
H 1.260 0.767 3.331
C -2.232 -1.215 5.571
H 2.834 0.391 -5.882
O 1.187 -0.230 -4.784
H 0.244 -0.938 -2.613
H 1.279 1.644 -1.296
C 0.781 0.685 -1.358
O 1.937 1.645 -3.793
H 1.560 -0.520 -6.742
C 0.732 0.023 -2.521
C -0.319 -0.172 4.445
H 0.202 -0.141 5.391
N -2.737 -1.624 6.530
C -2.296 -0.741 3.171
C -1.693 -0.253 2.022
H -3.300 -1.139 3.135
SMILES: COC(=O)/C=C/C=N/c1ccc(C#N)cc1

26
C12H10N2O2
H -1.273 2.919 -1.937
C -0.695 2.856 -1.026
H -0.880 -2.853 1.682
C -1.067 1.978 -0.020
H 2.049 4.219 0.433
C 0.214 -5.172 -1.266
C 0.031 -3.054 -0.312
H -1.945 1.358 -0.133
H -0.309 -4.864 -2.167
C -0.734 -0.198 2.078
H 1.284 -5.072 -1.424
C -0.318 1.900 1.156
C 1.180 3.589 0.313
C -0.293 -0.963 0.916
H 1.352 2.676 2.249
C 0.821 4.567 -1.906
H -1.097 -0.775 2.925
H -0.044 -6.189 -0.999
N 1.133 5.303 -2.744
C 0.434 3.660 -0.866
N -0.715 1.073 2.221
O 0.543 -2.570 -1.290
C 0.796 2.725 1.324
C -0.430 -2.294 0.872
H 0.163 -0.452 0.078
O -0.199 -4.365 -0.156
SMILES: COC(=O)/C=C/C=N\c1ccc(C#N)cc1

26
C12H10N2O2
H 4.474 -1.110 -2.402
H 0.429 -1.092 -3.810
H 0.350 -0.937 3.101
H -4.725 1.940 1.641
H -1.555 0.212 3.999
N 3.360 -1.111 -5.693
C -2.276 1.130 2.167
C 1.586 -1.046 -0.619
C -0.264 -0.340 2.439
C 2.973 -1.102 -4.602
C 3.415 -1.092 -2.192
H -3.638 3.330 1.796
O -2.278 1.296 0.970
C 0.181 -0.318 1.053
H -4.757 2.927 3.130
N 1.187 -1.043 0.730
C 2.957 -1.089 -0.886
C -1.333 0.296 2.946
C 1.129 -1.078 -2.988
C -4.135 2.529 2.337
H 3.646 -1.110 -0.055
H -0.343 0.321 0.347
H -0.387 -1.070 -1.475
O -3.168 1.698 2.991
C 2.500 -1.085 -3.248
C 0.674 -1.056 -1.678
SMILES: COC(=O)/C=C\C=N\c1ccc(C#N)cc1

31
C15H16
H 1.182 2.015 -0.381
H 0.933 1.133 1.579
C -2.713 2.224 0.383
H 1.822 -0.038 2.528
H 0.859 1.544 -2.034
C 2.578 -2.597 -0.472
C 1.536 -0.630 0.508
C -0.259 -0.520 2.275
H -0.724 3.020 0.503
C 2.150 -1.877 0.635
H -4.579 1.200 0.096
C -0.779 1.244 -0.696
H -3.583 -0.564 -1.328
C 0.704 1.250 -0.994
C -1.600 0.238 -1.206
C -2.961 0.224 -0.927
H 1.674 -0.394 -2.871
C 1.805 -0.818 -1.883
C -3.522 1.215 -0.128
H 2.292 -2.287 1.628
H -0.141 -1.581 2.495
H 3.048 -3.562 -0.343
C 1.056 0.065 1.757
C 1.366 -0.089 -0.776
H -0.574 -0.016 3.188
H -1.050 -0.415 1.534
H 2.733 -2.608 -2.617
C 2.404 -2.064 -1.743
C -1.351 2.236 0.097
H -1.165 -0.548 -1.810
H -3.139 2.998 1.006
SMILES: CCc1ccccc1Cc1ccccc1

41
C13H19NO6S2
S -0.598 -0.221 4.092
H -0.375 -0.860 0.911
C -0.685 1.311 -0.378
C -0.567 1.261 4.949
N 0.302 -2.745 -3.847
C 0.464 -2.653 -2.585
C 0.379 -1.391 -1.778
C 0.640 -0.584 0.614
H 0.231 3.493 5.792
O -2.469 1.093 -1.870
H 0.919 -2.590 -0.061
H -2.915 0.028 -3.609
H -1.349 1.500 5.651
H -1.582 -1.293 -0.796
C 0.677 0.872 0.159
H -0.512 0.997 -2.496
H -1.448 1.117 0.382
S 1.561 -0.906 2.116
H -2.206 1.637 -3.851
C 1.375 1.383 3.678
C -2.878 1.048 -3.220
H 1.466 0.991 -0.585
H -0.682 2.388 -0.550
H -3.875 1.477 -3.262
C 1.113 -1.585 -0.451
O 2.927 -0.501 1.917
H 0.947 -0.636 -2.328
O 0.884 3.218 5.145
C -1.071 -0.886 -1.672
H -0.015 -1.687 -5.346
H 3.008 -1.411 0.033
H 0.678 -3.599 -2.102
O 2.483 -1.437 -0.774
H 2.298 1.795 3.302
H 0.936 1.523 0.993
C 0.541 2.007 4.638
O 0.031 -1.481 -4.410
C -1.140 0.643 -1.666
H -1.617 -1.238 -2.544
C 0.867 0.171 3.298
O 1.257 -2.249 2.512
SMILES: CO[C@H]1CC[C@H](S(=O)(=O)c2cc(O)cs2)[C@H](O)[C@@H](/C=N\O)C1